# Calculated reaction thermochemistry (gas phase, 298.15 K, from a machine-learned potential, ±0.03 eV)

reaction: type | reaction enthalpy (eV) | Gibbs energy of reaction (eV)
CN(C)C1CCC=CC1c1ccc(Cl)cc1 + hydrogen bromide, Br ⇌ CN(C)C1CCCC(Br)C1c1ccc(Cl)cc1: addition of hydrogen bromide to the C=C bond | -0.743 | -0.257
CN(C)C1CCC=CC1c1ccc(Cl)cc1 + bromine, BrBr ⇌ CN(C)C1CCC(Br)C(Br)C1c1ccc(Cl)cc1: addition of bromine to the C=C bond | -1.297 | -0.770
CN(C)C1CCC=CC1c1ccc(Cl)cc1 + chlorine, ClCl ⇌ CN(CCl)C1CCC=CC1c1ccc(Cl)cc1 + hydrogen chloride, Cl: chlorination of a saturated carbon | -1.545 | -1.521
CN(C)C1CCC=CC1c1ccc(Cl)cc1 + nitric acid, O[N+](=O)[O-] ⇌ CN(C)C1CCC=CC1c1ccc(Cl)cc1[N+](=O)[O-] + water, O: nitration of the aromatic ring with nitric acid | -1.251 | -1.146
CN(C)C1CCC=CC1c1ccc(Cl)cc1 + chlorine, ClCl ⇌ CN(C)C1CCC=CC1(Cl)c1ccc(Cl)cc1 + hydrogen chloride, Cl: chlorination of a saturated carbon | -1.247 | -1.193
CN(C)C1CCC=CC1c1ccc(Cl)cc1 + nitric acid, O[N+](=O)[O-] ⇌ CN(C)C1CCC=CC1c1ccc(Cl)c([N+](=O)[O-])c1 + water, O: nitration of the aromatic ring with nitric acid | -1.060 | -0.986
CN(C)C1CCC=CC1c1ccc(Cl)cc1 + chlorine, ClCl ⇌ CN(C)C1CCC=CC1c1ccc(Cl)cc1Cl + hydrogen chloride, Cl: chlorination of the aromatic ring | -1.265 | -1.219
CN(C)C1CCC=CC1c1ccc(Cl)cc1 + chlorine, ClCl ⇌ CN(C)C1CCC=CC1c1ccc(Cl)c(Cl)c1 + hydrogen chloride, Cl: chlorination of the aromatic ring | -1.201 | -1.164
COC(=O)C1C=CCCC1[SiH3] + hydrogen, [H][H] ⇌ COC(=O)C1CCCCC1[SiH3]: hydrogenation of the C=C bond | -1.258 | -0.858
COC(=O)C1C=CCCC1[SiH3] + hydrogen chloride, Cl ⇌ COC(=O)C1CC(Cl)CCC1[SiH3]: addition of hydrogen chloride to the C=C bond | -0.735 | -0.236
COC(=O)C1C=CCCC1[SiH3] + methane, C ⇌ CC1C=CCCC1[SiH3] + methyl formate, COC=O: exchange of groups with methane | 0.383 | 0.292
COC(=O)C1C=CCCC1[SiH3] + chlorine, ClCl ⇌ COC(=O)C1C=CC(Cl)CC1[SiH3] + hydrogen chloride, Cl: chlorination of a saturated carbon | -1.324 | -1.270
COC(=O)C1C=CCCC1[SiH3] + chlorine, ClCl ⇌ COC(=O)C1(Cl)C=CCCC1[SiH3] + hydrogen chloride, Cl: chlorination of a saturated carbon | -1.247 | -1.192
COC(=O)C1C=CCCC1[SiH3] + water, O ⇌ methanol, CO + O=C(O)C1C=CCCC1[SiH3]: hydrolysis of the C(=O)-O bond | 0.221 | 0.168
COC(=O)C1C=CCCC1[SiH3] + hydrogen bromide, Br ⇌ COC(=O)C1C([SiH3])CCCC1Br: addition of hydrogen bromide to the C=C bond | -0.820 | -0.320
COC(=O)C1C=CCCC1[SiH3] + hydrogen chloride, Cl ⇌ COC(=O)C1C([SiH3])CCCC1Cl: addition of hydrogen chloride to the C=C bond | -0.736 | -0.239